Conformers of CP(C)n1cccn1 (calculated, gas phase, atoms numbered as in the SMILES, hydrogens last, machine-learned potential, ±0.4 kJ/mol)

conformer: shape, ΔE (kJ/mol)
1: C1-P2-N4-C5 130°, 0.0
2: C1-P2-N4-C5 -51°, 13.9